Heats of reaction (computed, gas phase, 298.15 K, ±3 kJ/mol):

reaction: type, reaction enthalpy (kJ/mol), ΔG (kJ/mol)
- O=C(O)N1CC(CO)CC1=O + CN ⇌ CNC(=O)N1CC(CO)CC1=O + O: condensation of the acid with methylamine, -34.4, -32.8
- O=C(O)N1CC(CO)CC1=O + ClCl ⇌ O=C(O)N1CC(CO)C(Cl)C1=O + Cl: chlorination of a saturated carbon, -109.6, -107.2
- O=C(O)N1CC(CO)CC1=O + ClCl ⇌ O=C(O)N1CC(Cl)(CO)CC1=O + Cl: chlorination of a saturated carbon, -127.3, -123.8
- O=C(O)N1CC(CO)CC1=O ⇌ O=CC1CC(=O)N(C(=O)O)C1 + [H][H]: loss of hydrogen from the alcohol, 82.8, 46.6
- O=C(O)N1CC(Cc2ccccc2)CC1=O + ClCl ⇌ O=C(O)N1CC(Cc2ccccc2Cl)CC1=O + Cl: chlorination of the aromatic ring, -123.9, -123.4
- O=C(O)N1CC(Cc2ccccc2)CC1=O + CN ⇌ CNC(=O)N1CC(Cc2ccccc2)CC1=O + O: condensation of the acid with methylamine, -33.4, -34.4
- O=C(O)N1CC(Cc2ccccc2)CC1=O + O[N+](=O)[O-] ⇌ O=C(O)N1CC(Cc2ccc([N+](=O)[O-])cc2)CC1=O + O: nitration of the aromatic ring with nitric acid, -123.7, -119.6
- O=C(O)N1CC(Cc2ccccc2)CC1=O + C ⇌ CC1CC(=O)N(C(=O)O)C1 + Cc1ccccc1: exchange of groups with methane, 14.7, -2.5
- O=C(O)N1CC(Cl)CC1=O ⇌ O=C(O)N1CC=CC1=O + Cl: loss of hydrogen chloride, 40.2, -4.2
- O=C(O)N1CC(Cl)CC1=O + ClCl ⇌ O=C(O)N1CC(Cl)(Cl)CC1=O + Cl: chlorination of a saturated carbon, -107.1, -104.0
- O=C(O)N1CC(Cl)CC1=O + ClCl ⇌ O=C(O)N1C(=O)CC(Cl)C1Cl + Cl: chlorination of a saturated carbon, -122.3, -119.5
- O=C(O)N1CC(Cl)CC1=O + CN ⇌ CNC(=O)N1CC(Cl)CC1=O + O: condensation of the acid with methylamine, -37.7, -36.3
- O=C(O)N1CC(F)CC1=O + CN ⇌ CNC(=O)N1CC(F)CC1=O + O: condensation of the acid with methylamine, -37.2, -36.4
- O=C(O)N1CC(F)CC1=O + ClCl ⇌ O=C(O)N1CC(F)(Cl)CC1=O + Cl: chlorination of a saturated carbon, -120.3, -117.4
- O=C(O)N1CC(F)CC1=O + ClCl ⇌ O=C(O)N1C(=O)CC(F)C1Cl + Cl: chlorination of a saturated carbon, -119.4, -116.6
- O=C(O)N1CC(F)CC1=O + CO ⇌ COC(=O)N1CC(F)CC1=O + O: esterification with methanol, 4.5, 6.4
- O=C(O)N1CC(O)CC1=O ⇌ O=C(O)N1CC=CC1=O + O: loss of water, 26.8, -19.8
- O=C(O)N1CC(O)CC1=O ⇌ O=C(O)N1C=CCC1=O + O: loss of water, 38.3, -8.6
- O=C(O)N1CC(O)CC1=O + CN ⇌ CNC(=O)N1CC(O)CC1=O + O: condensation of the acid with methylamine, -35.4, -34.6
- O=C(O)N1CC(O)CC1=O + ClCl ⇌ O=C(O)N1CC(O)(Cl)CC1=O + Cl: chlorination of a saturated carbon, -132.2, -129.0
- O=C(O)N1CC(S)CC1=O + CO ⇌ COC(=O)N1CC(S)CC1=O + O: esterification with methanol, 4.5, 6.8
- O=C(O)N1CC(S)CC1=O + CN ⇌ CNC(=O)N1CC(S)CC1=O + O: condensation of the acid with methylamine, -36.9, -35.8
- O=C(O)N1CC(S)CC1=O + ClCl ⇌ O=C(O)N1C(=O)CC(S)C1Cl + Cl: chlorination of a saturated carbon, -125.5, -122.4
- O=C(O)N1CC(S)CC1=O + ClCl ⇌ O=C(O)N1CC(S)C(Cl)C1=O + Cl: chlorination of a saturated carbon, -107.4, -104.9
- O=C1CC(Br)CN1C1CC1 + ClCl ⇌ O=C1CC(Cl)(Br)CN1C1CC1 + Cl: chlorination of a saturated carbon, -110.1, -107.3
- O=C1CC(Br)CN1C1CC1 ⇌ O=C1CC=CN1C1CC1 + Br: loss of hydrogen bromide, 59.7, 13.0
- O=C1CC(Br)CN1C1CC1 + [H][H] ⇌ CC(C)N1CC(Br)CC1=O: opening of the three-membered ring with hydrogen, -166.3, -133.3
- O=C1CC(Br)CN1C1CC1 + Cl ⇌ O=C1CC(Cl)CN1C1CC1 + Br: exchange of bromine for chlorine, 7.7, 7.1
- O=C1CC(Br)CN1CO ⇌ O=C1C=CCN1CO + Br: loss of hydrogen bromide, 54.7, 9.7
- O=C1CC(Br)CN1CO + Cl ⇌ O=C1CC(Cl)CN1CO + Br: exchange of bromine for chlorine, 7.3, 7.1
- O=C1CC(Br)CN1CO ⇌ O=CN1CC(Br)CC1=O + [H][H]: loss of hydrogen from the alcohol, 39.2, 4.6
- O=C1CC(Br)CN1CO ⇌ O=C1CC=CN1CO + Br: loss of hydrogen bromide, 59.5, 14.0